Tautomers, calculated (isolated molecules, 298.15 K, ±0.2 to 0.7 kcal/mol)

tautomer A,tautomer B,ΔH (A to B) (kcal/mol),ΔG (A to B) (kcal/mol),B at equilibrium (%)
COC(=O)C1=CC=CC(=S)C1,COC(=O)c1cccc(S)c1,-24.7,-24.6,>99
C=C(O)CC(OC)(OC)c1ccc(OC)cc1,COc1ccc(C(CC(C)=O)(OC)OC)cc1,-10.2,-10.7,>99
COc1ccc(C(C=C(C)O)(OC)OC)cc1,COc1ccc(C(CC(C)=O)(OC)OC)cc1,-6.4,-6.1,>99
CCCC#CCC(=N)O,CCCC#CCC(N)=O,-11.7,-12.1,>99
CCCC#CC=C(N)O,CCCC#CCC(N)=O,-16.5,-16.8,>99
C=C(O)OCOCF,CC(=O)OCOCF,-25.3,-26.0,>99
C=C(C)CC(CC=O)C(=N)O,C=C(C)CC(CC=O)C(N)=O,-13.5,-14.1,>99
C=C(C)CC(C=CO)C(=N)O,C=C(C)CC(CC=O)C(N)=O,-20.4,-21.4,>99
C=C(C)CC(C=CO)=C(N)O,C=C(C)CC(CC=O)C(N)=O,-25.5,-26.0,>99
C=C(C)CC(CC=O)=C(N)O,C=C(C)CC(CC=O)C(N)=O,-21.4,-21.8,>99
CC(O)=COC(=O)NCCc1ccccc1,CC(=O)COC(=O)NCCc1ccccc1,-13.8,-13.4,>99
C=C(O)COC(=O)NCCc1ccccc1,CC(=O)COC(=O)NCCc1ccccc1,-10.8,-11.6,>99
CC(=O)COC(O)=NCCc1ccccc1,CC(=O)COC(=O)NCCc1ccccc1,-21.3,-21.9,>99
C=C(O)COC(O)=NCCc1ccccc1,CC(=O)COC(=O)NCCc1ccccc1,-32.4,-33.2,>99
O=NC(CCl)c1cccs1,ON=C(CCl)c1cccs1,-19.2,-18.2,>99
OC#CCCl,O=C=CCCl,-31.9,-31.2,>99